Reaction enthalpies from bond strengths (computed, gas phase, 298.15 K, bond dissociation enthalpies in kJ/mol, machine-learned potential, ±2 kJ/mol):

CC(=O)CC(C)(C)C(F)(F)F + O → CC(=O)CO + CC(C)C(F)(F)F
Broken: C-C in CC(=O)CC(C)(C)C(F)(F)F 342, O-H in O 496
Formed: C-O in CC(=O)CO 378, C-H in CC(C)C(F)(F)F 415
ΔH = 838 - 793 = 45 kJ/mol